Enthalpies of homolysis, computed (isolated molecules, 298.15 K, some bonds left out, machine-learned potential, ±2 kJ/mol)

Nc1ccc(C=CCl)cc1:

bond  radicals formed                            enthalpy of homolysis (kJ/mol)
C-N   amino radical ([NH2]) + ClC=Cc1cc[c]cc1    438.5
C-C   Nc1cc[c]cc1 + [CH]=CCl                     494.7
C-Cl  [CH]=Cc1ccc(N)cc1 + chlorine atom ([Cl])   396.1
N-H   [NH]c1ccc(C=CCl)cc1 + hydrogen atom ([H])  372.6
C-H   Nc1[c]cc(C=CCl)cc1 + hydrogen atom ([H])   473.7
C-H   Nc1c[c]c(C=CCl)cc1 + hydrogen atom ([H])   472.4
C-H   Nc1ccc([C]=CCl)cc1 + hydrogen atom ([H])   428.8
C-H   Nc1ccc(C=[C]Cl)cc1 + hydrogen atom ([H])   454.2

C=Cc1cscc1C(=O)O:

bond  radicals formed                            enthalpy of homolysis (kJ/mol)
C-C   vinyl radical ([CH]=C) + O=C(O)c1[c]csc1   497.3
C-C   C=Cc1[c]csc1 + O=[C]O                      450.5
C-O   C=Cc1cscc1[C]=O + hydroxyl radical ([OH])  455.3
C-H   [CH]=Cc1cscc1C(=O)O + hydrogen atom ([H])  464.2
C-H   C=[C]c1cscc1C(=O)O + hydrogen atom ([H])   437.2
C-H   C=Cc1[c]scc1C(=O)O + hydrogen atom ([H])   494.1
C-H   C=Cc1cs[c]c1C(=O)O + hydrogen atom ([H])   497.1
O-H   C=Cc1cscc1C([O])=O + hydrogen atom ([H])   459.3

CCOB(O)n1nc2c(n1)SC(S(C)(=O)=O)C2:

bond  radicals formed                                              enthalpy of homolysis (kJ/mol)
C-O   ethyl radical ([CH2]C) + CS(=O)(=O)C1Cc2nn(B([O])O)nc2S1     403.1
B-O   CC[O] + CS(=O)(=O)C1Cc2nn([B]O)nc2S1                         576.2
B-O   CCO[B]n1nc2c(n1)SC(S(C)(=O)=O)C2 + hydroxyl radical ([OH])   629.1
B-N   CCO[B]O + CS(=O)(=O)C1CC2=N[N]N=C2S1                         509.8
C-S   CCOB(O)n1nc2c(n1)S[CH]C2 + C[S](=O)=O                        259.5
C-S   CCOB(O)n1nc2c(n1)SC([S](=O)=O)C2 + methyl radical ([CH3])    303.8
C-H   [CH2]COB(O)n1nc2c(n1)SC(S(C)(=O)=O)C2 + hydrogen atom ([H])  431.2
C-H   C[CH]OB(O)n1nc2c(n1)SC(S(C)(=O)=O)C2 + hydrogen atom ([H])   405.7
O-H   CCOB([O])n1nc2c(n1)SC(S(C)(=O)=O)C2 + hydrogen atom ([H])    506.9
C-H   CCOB(O)n1nc2c(n1)S[C](S(C)(=O)=O)C2 + hydrogen atom ([H])    378.5
C-H   [CH2]S(=O)(=O)C1Cc2nn(B(O)OCC)nc2S1 + hydrogen atom ([H])    437.3
C-H   CCOB(O)n1nc2c(n1)SC(S(C)(=O)=O)[CH]2 + hydrogen atom ([H])   363.0